Electron affinities of radicals, computed (isolated molecules, 298.15 K, machine-learned potential, ±0.02 eV)

radical,anion,electron affinity (eV)
[C]#CCCC(=O)OC(=O)CC,[C-]#CCCC(=O)OC(=O)CC,3.459
C#CC[CH]C(=O)OC(=O)CC,C#CC[CH-]C(=O)OC(=O)CC,2.536
C#CCCC(=O)OC(=O)[CH]C,C#CCCC(=O)OC(=O)[CH-]C,2.394